## Computed conformers (gas phase, atoms numbered as in the SMILES, hydrogens last, from a machine-learned potential, ±0.1 kcal/mol)

### C=C[C@H](CO)N/C=C\OC(F)(F)F

conformer: shape | energy above the lowest (kcal/mol)
1: C1-C2-C3-C4 -113°; C2-C3-C4-O5 -178°; C3-C4-O5-H20 171°; C2-C3-N6-C7 -62°; C3-N6-C7-C8 -150° | 0.00
2: C1-C2-C3-C4 -115°; C2-C3-C4-O5 -176°; C3-C4-O5-H20 -73°; C2-C3-N6-C7 -65°; C3-N6-C7-C8 -151° | 0.05
3: C1-C2-C3-C4 -106°; C2-C3-C4-O5 65°; C3-C4-O5-H20 -56°; C2-C3-N6-C7 -61°; C3-N6-C7-C8 -150° | 0.84
4: C1-C2-C3-C4 -112°; C2-C3-C4-O5 -179°; C3-C4-O5-H20 38°; C2-C3-N6-C7 56°; C3-N6-C7-C8 -146° | 0.91
5: C1-C2-C3-C4 136°; C2-C3-C4-O5 -63°; C3-C4-O5-H20 -167°; C2-C3-N6-C7 -160°; C3-N6-C7-C8 -145° | 1.92

### CO[C@@H]1C[C@H](N(C)C)C1

1: C1-O2-C3-C4 -72°; C4-C5-N6-C7 68° | 0.00
2: C1-O2-C3-C4 60°; C4-C5-N6-C7 67° | 1.84
3: C1-O2-C3-C4 -72°; C4-C5-N6-C7 -50° | 1.92
4: C1-O2-C3-C4 63°; C4-C5-N6-C7 175° | 4.17